# Conformers, computed (gas phase, atoms numbered as in the SMILES, hydrogens last, ±0.1 kcal/mol)

## NC[C@H]1OCC[C@H]1C#C[C@@H]1CC[C@H](CC(=O)c2ncccn2)O1

{"conformer": "1", "shape": "H24-N1-C2-C3 -164°; N1-C2-C3-O4 -175°; C12-C13-C14-C15 63°; C13-C14-C15-O16 6°; C14-C15-C17-N18 155°", "delta_e_kcal_per_mol": 0.00}
{"conformer": "2", "shape": "H24-N1-C2-C3 165°; N1-C2-C3-O4 174°; C12-C13-C14-C15 -176°; C13-C14-C15-O16 -87°; C14-C15-C17-N18 27°", "delta_e_kcal_per_mol": 1.74}
{"conformer": "3", "shape": "H24-N1-C2-C3 -50°; N1-C2-C3-O4 54°; C12-C13-C14-C15 67°; C13-C14-C15-O16 1°; C14-C15-C17-N18 -174°", "delta_e_kcal_per_mol": 3.36}
{"conformer": "4", "shape": "H24-N1-C2-C3 -61°; N1-C2-C3-O4 64°; C12-C13-C14-C15 58°; C13-C14-C15-O16 -102°; C14-C15-C17-N18 3°", "delta_e_kcal_per_mol": 4.05}
{"conformer": "5", "shape": "H24-N1-C2-C3 -177°; N1-C2-C3-O4 64°; C12-C13-C14-C15 73°; C13-C14-C15-O16 -1°; C14-C15-C17-N18 -178°", "delta_e_kcal_per_mol": 4.12}

## NC[C@H]1OCC[C@H]1C#C[C@@H]1CC[C@@H](CC(=O)c2ncccn2)O1

{"conformer": "1", "shape": "H24-N1-C2-C3 -175°; N1-C2-C3-O4 64°; C12-C13-C14-C15 -69°; C13-C14-C15-O16 -1°; C14-C15-C17-N18 176°", "delta_e_kcal_per_mol": 0.00}
{"conformer": "2", "shape": "H24-N1-C2-C3 -51°; N1-C2-C3-O4 54°; C12-C13-C14-C15 56°; C13-C14-C15-O16 -94°; C14-C15-C17-N18 -136°", "delta_e_kcal_per_mol": 0.30}
{"conformer": "3", "shape": "H24-N1-C2-C3 -162°; N1-C2-C3-O4 -179°; C12-C13-C14-C15 -69°; C13-C14-C15-O16 0°; C14-C15-C17-N18 -2°", "delta_e_kcal_per_mol": 0.51}
{"conformer": "4", "shape": "H24-N1-C2-C3 62°; N1-C2-C3-O4 60°; C12-C13-C14-C15 -70°; C13-C14-C15-O16 0°; C14-C15-C17-N18 -3°", "delta_e_kcal_per_mol": 1.09}
{"conformer": "5", "shape": "H24-N1-C2-C3 -177°; N1-C2-C3-O4 64°; C12-C13-C14-C15 -70°; C13-C14-C15-O16 0°; C14-C15-C17-N18 178°", "delta_e_kcal_per_mol": 1.32}